Vibrations, computed (gas phase, harmonic)

COC(=O)N1C[C@@H](CN)CC1=O, C7H12N2O3

Vibrational wavenumbers, cm⁻¹: 41, 64, 79, 122, 136, 160, 168, 225, 238, 264, 318, 327, 380, 428, 502, 566, 594, 679, 749, 795, 816, 821, 879, 907, 946, 990, 1025, 1057, 1064, 1098, 1109, 1159, 1188, 1203, 1216, 1228, 1250, 1277, 1290, 1325, 1352, 1373, 1377, 1407, 1432, 1473, 1484, 1498, 1509, 1516, 1532, 1663, 1772, 1820, 2990, 3051, 3056, 3062, 3068, 3079, 3117, 3143, 3151, 3185, 3510, 3598
Zero-point energy: 525.8 kJ/mol
Entropy at 298.15 K (vibrations below 60 cm^-1 counted as 60): 459.6 J/(mol K)
Rotational constants (GHz): 1.905, 0.554, 0.485

COC(=O)N1C[C@@H](Cc2ccccc2)CC1=O, C13H15NO3

Vibrational wavenumbers, cm⁻¹: 24, 29, 51, 57, 77, 107, 135, 161, 165, 225, 265, 289, 324, 338, 359, 411, 419, 430, 501, 560, 581, 607, 629, 692, 713, 736, 757, 794, 817, 837, 860, 863, 914, 930, 939, 988, 995, 1002, 1006, 1019, 1050, 1061, 1080, 1083, 1115, 1171, 1180, 1188, 1200, 1200, 1216, 1230, 1234, 1240, 1280, 1283, 1318, 1337, 1357, 1362, 1376, 1391, 1404, 1469, 1484, 1487, 1492, 1498, 1509, 1533, 1534, 1633, 1655, 1775, 1820, 3030, 3052, 3056, 3068, 3074, 3092, 3129, 3137, 3151, 3165, 3169, 3186, 3187, 3197, 3209
Zero-point energy: 692.4 kJ/mol
Entropy at 298.15 K (vibrations below 60 cm^-1 counted as 60): 527.7 J/(mol K)
Rotational constants (GHz): 0.880, 0.266, 0.221

COC(=O)N1C[C@@H](Cl)CC1=O, C6H8ClNO3

Vibrational wavenumbers, cm⁻¹: 44, 66, 88, 134, 158, 162, 235, 315, 324, 339, 413, 429, 558, 592, 661, 694, 774, 793, 828, 910, 964, 996, 1035, 1053, 1081, 1182, 1188, 1202, 1225, 1235, 1262, 1287, 1309, 1332, 1378, 1404, 1460, 1484, 1499, 1509, 1520, 1780, 1829, 3045, 3054, 3070, 3148, 3153, 3154, 3162, 3188
Zero-point energy: 381.0 kJ/mol
Entropy at 298.15 K (vibrations below 60 cm^-1 counted as 60): 432.1 J/(mol K)
Rotational constants (GHz): 1.777, 0.615, 0.534

COC(=O)N1C[C@@H](O)CC1=O, C6H9NO4

Vibrational wavenumbers, cm⁻¹: 51, 69, 102, 140, 160, 164, 241, 305, 322, 340, 387, 430, 462, 567, 597, 693, 787, 794, 825, 880, 909, 989, 998, 1047, 1067, 1109, 1188, 1190, 1207, 1216, 1232, 1259, 1274, 1325, 1369, 1380, 1395, 1430, 1458, 1484, 1498, 1509, 1518, 1774, 1827, 3048, 3063, 3069, 3076, 3120, 3152, 3157, 3186, 3838
Zero-point energy: 416.8 kJ/mol
Entropy at 298.15 K (vibrations below 60 cm^-1 counted as 60): 428.7 J/(mol K)
Rotational constants (GHz): 2.130, 0.785, 0.635

COC(=O)N1C[C@@H](S(C)(=O)=O)CC1=O, C7H11NO5S

Vibrational wavenumbers, cm⁻¹: 36, 46, 62, 76, 129, 156, 163, 212, 216, 226, 243, 283, 313, 323, 359, 423, 442, 470, 509, 561, 598, 649, 697, 748, 792, 798, 826, 923, 955, 970, 985, 1003, 1044, 1060, 1092, 1161, 1187, 1188, 1201, 1223, 1231, 1256, 1282, 1316, 1324, 1358, 1371, 1377, 1403, 1457, 1463, 1475, 1484, 1499, 1509, 1538, 1783, 1824, 3060, 3068, 3072, 3072, 3105, 3132, 3140, 3156, 3163, 3174, 3190
Zero-point energy: 506.2 kJ/mol
Entropy at 298.15 K (vibrations below 60 cm^-1 counted as 60): 499.1 J/(mol K)
Rotational constants (GHz): 1.270, 0.387, 0.350

COC(=O)N1C[C@@H](c2ccccc2)CC1=O, C12H13NO3

Vibrational wavenumbers, cm⁻¹: 32, 41, 61, 70, 100, 149, 160, 162, 207, 250, 262, 289, 326, 398, 411, 442, 507, 526, 590, 617, 627, 652, 709, 716, 773, 794, 818, 847, 858, 911, 930, 953, 989, 996, 1007, 1019, 1050, 1056, 1070, 1105, 1127, 1174, 1185, 1188, 1202, 1204, 1226, 1229, 1247, 1256, 1279, 1323, 1345, 1353, 1371, 1389, 1411, 1472, 1483, 1491, 1498, 1509, 1530, 1537, 1634, 1655, 1776, 1821, 3045, 3055, 3062, 3069, 3136, 3141, 3152, 3169, 3173, 3185, 3188, 3198, 3210
Zero-point energy: 617.2 kJ/mol
Entropy at 298.15 K (vibrations below 60 cm^-1 counted as 60): 504.1 J/(mol K)
Rotational constants (GHz): 1.490, 0.240, 0.225